Calculated conformers (gas phase, atoms numbered as in the SMILES, hydrogens last, machine-learned potential, ±0.1 kcal/mol)

Cc1ccc2c(c1[C@@H](C)[C@@H](C(F)(F)F)[Si](C)(C)C)OC[C@H]2C(=O)O

| conformer | shape | relative energy (kcal/mol) |
| --- | --- | --- |
| 1 | C6-C7-C8-C9 -67°; C7-C8-C10-C11 59°; C8-C10-C11-F12 -171°; C8-C10-Si15-C16 -38°; C20-C21-C22-O23 9° | 0.00 |
| 2 | C6-C7-C8-C9 -67°; C7-C8-C10-C11 66°; C8-C10-C11-F12 74°; C8-C10-Si15-C16 79°; C20-C21-C22-O23 128° | 1.83 |
| 3 | C6-C7-C8-C9 -35°; C7-C8-C10-C11 165°; C8-C10-C11-F12 -35°; C8-C10-Si15-C16 72°; C20-C21-C22-O23 -152° | 2.05 |
| 4 | C6-C7-C8-C9 -34°; C7-C8-C10-C11 166°; C8-C10-C11-F12 85°; C8-C10-Si15-C16 -173°; C20-C21-C22-O23 141° | 2.44 |

Cc1ccc2c(c1[C@@H](C)[C@H](C(F)(F)F)[Si](C)(C)C)OC[C@@H]2C(=O)O

| conformer | shape | relative energy (kcal/mol) |
| --- | --- | --- |
| 1 | C6-C7-C8-C9 -74°; C7-C8-C10-C11 -175°; C8-C10-C11-F12 75°; C8-C10-Si15-C16 -52°; C20-C21-C22-O23 -15° | 0.00 |
| 2 | C6-C7-C8-C9 -74°; C7-C8-C10-C11 -174°; C8-C10-C11-F12 -46°; C8-C10-Si15-C16 -165°; C20-C21-C22-O23 -16° | 0.59 |
| 3 | C6-C7-C8-C9 -74°; C7-C8-C10-C11 -172°; C8-C10-C11-F12 -46°; C8-C10-Si15-C16 -42°; C20-C21-C22-O23 -96° | 1.51 |
| 4 | C6-C7-C8-C9 102°; C7-C8-C10-C11 -168°; C8-C10-C11-F12 -169°; C8-C10-Si15-C16 -155°; C20-C21-C22-O23 -11° | 2.87 |
| 5 | C6-C7-C8-C9 -42°; C7-C8-C10-C11 -67°; C8-C10-C11-F12 -178°; C8-C10-Si15-C16 92°; C20-C21-C22-O23 -135° | 3.71 |

Cc1ccc2c(c1[C@@H](C)[C@H](C(F)(F)F)[Si](C)(C)C)OC[C@H]2C(=O)O

| conformer | shape | relative energy (kcal/mol) |
| --- | --- | --- |
| 1 | C6-C7-C8-C9 -74°; C7-C8-C10-C11 -172°; C8-C10-C11-F12 75°; C8-C10-Si15-C16 -42°; C20-C21-C22-O23 12° | 0.00 |
| 2 | C6-C7-C8-C9 -74°; C7-C8-C10-C11 -172°; C8-C10-C11-F12 -47°; C8-C10-Si15-C16 -40°; C20-C21-C22-O23 8° | 0.04 |
| 3 | C6-C7-C8-C9 -72°; C7-C8-C10-C11 -173°; C8-C10-C11-F12 -166°; C8-C10-Si15-C16 -168°; C20-C21-C22-O23 -150° | 1.03 |
| 4 | C6-C7-C8-C9 -74°; C7-C8-C10-C11 -177°; C8-C10-C11-F12 -167°; C8-C10-Si15-C16 -59°; C20-C21-C22-O23 134° | 1.34 |
| 5 | C6-C7-C8-C9 -42°; C7-C8-C10-C11 -66°; C8-C10-C11-F12 63°; C8-C10-Si15-C16 91°; C20-C21-C22-O23 7° | 1.67 |

Cc1ccc2c(c1[C@@H](O)c1nncn1C(F)(F)F)OCC2

| conformer | shape | relative energy (kcal/mol) |
| --- | --- | --- |
| 1 | C6-C7-C8-O9 -43°; C7-C8-O9-H28 48°; C7-C8-C10-N11 3°; C13-N14-C15-F16 144° | 0.00 |
| 2 | C6-C7-C8-O9 -43°; C7-C8-O9-H28 47°; C7-C8-C10-N11 3°; C13-N14-C15-F16 144° | 0.13 |
| 3 | C6-C7-C8-O9 125°; C7-C8-O9-H28 114°; C7-C8-C10-N11 -112°; C13-N14-C15-F16 -124°; hydrogen bond O9-H···N11 2.07 Å | 1.70 |
| 4 | C6-C7-C8-O9 -25°; C7-C8-O9-H28 32°; C7-C8-C10-N11 113°; C13-N14-C15-F16 6° | 2.34 |
| 5 | C6-C7-C8-O9 123°; C7-C8-O9-H28 -61°; C7-C8-C10-N11 8°; C13-N14-C15-F16 21° | 2.85 |

Cc1ccc2c(c1OC(=O)c1cccc3ccccc13)CCCC2

| conformer | shape | relative energy (kcal/mol) |
| --- | --- | --- |
| 1 | C6-C7-O8-C9 -90°; C7-O8-C9-O10 -3°; O8-C9-C11-C12 -24° | 0.00 |
| 2 | C6-C7-O8-C9 86°; C7-O8-C9-O10 -1°; O8-C9-C11-C12 -26° | 0.01 |
| 3 | C6-C7-O8-C9 -96°; C7-O8-C9-O10 -3°; O8-C9-C11-C12 -27° | 0.13 |
| 4 | C6-C7-O8-C9 -96°; C7-O8-C9-O10 2°; O8-C9-C11-C12 22° | 0.14 |

Cc1ccc2c(n1)[C@@H](NC(=O)Nc1ccccc1)CCC2

| conformer | shape | relative energy (kcal/mol) |
| --- | --- | --- |
| 1 | C6-C8-N9-C10 -95°; C8-N9-C10-O11 -152°; N9-C10-N12-C13 -179°; C10-N12-C13-C14 -177°; hydrogen bond N12-H···N7 1.95 Å | 0.00 |
| 2 | C6-C8-N9-C10 -157°; C8-N9-C10-O11 -11°; N9-C10-N12-C13 177°; C10-N12-C13-C14 15°; hydrogen bond N9-H···N7 2.11 Å | 0.87 |
| 3 | C6-C8-N9-C10 -159°; C8-N9-C10-O11 -13°; N9-C10-N12-C13 -11°; C10-N12-C13-C14 53°; hydrogen bond N9-H···N7 2.11 Å | 0.88 |
| 4 | C6-C8-N9-C10 -159°; C8-N9-C10-O11 -11°; N9-C10-N12-C13 177°; C10-N12-C13-C14 14° | 2.69 |
| 5 | C6-C8-N9-C10 -155°; C8-N9-C10-O11 -10°; N9-C10-N12-C13 176°; C10-N12-C13-C14 15°; hydrogen bond N9-H···N7 2.11 Å | 2.72 |